**Electron affinities of radicals (computed, isolated molecules, 298.15 K, ±2 kJ/mol)**

radical                      anion                         electron affinity (kJ/mol)
[O]C(=O)c1cc(Cc2ccccc2)on1   O=C([O-])c1cc(Cc2ccccc2)on1   369
[CH2]C(=O)C1CCN(C2CC2)C1     [CH2-]C(=O)C1CCN(C2CC2)C1     193
CC(=O)[C]1CCN(C2CC2)C1       CC(=O)[C-]1CCN(C2CC2)C1       151
[NH]Cc1ccc2ccc(C(=O)O)nc2c1  [NH-]Cc1ccc2ccc(C(=O)O)nc2c1  164
NCc1ccc2ccc(C([O])=O)nc2c1   NCc1ccc2ccc(C(=O)[O-])nc2c1   352
[NH]Cc1cccc(C=CCF)c1         [NH-]Cc1cccc(C=CCF)c1         114
[C]#CC=Cc1ccccc1             [C-]#CC=Cc1ccccc1             310